**Computed conformers (isolated molecules, atoms numbered as in the SMILES, hydrogens last, ±0.4 kJ/mol)**

**C=C(CO/C=C\CN)c1ccc(C(F)(F)F)cc1**

conformer	shape	ΔE (kJ/mol)
1	C1-C2-C3-O4 136°; C2-C3-O4-C5 -61°; C3-O4-C5-C6 143°; C5-C6-C7-N8 -120°; C6-C7-N8-H27 -179°	0.00
2	C1-C2-C3-O4 133°; C2-C3-O4-C5 -65°; C3-O4-C5-C6 137°; C5-C6-C7-N8 122°; C6-C7-N8-H27 177°	6.59
3	C1-C2-C3-O4 134°; C2-C3-O4-C5 -65°; C3-O4-C5-C6 170°; C5-C6-C7-N8 125°; C6-C7-N8-H27 -64°	8.60
4	C1-C2-C3-O4 129°; C2-C3-O4-C5 172°; C3-O4-C5-C6 -165°; C5-C6-C7-N8 -106°; C6-C7-N8-H27 56°	11.89

**C=C(CO/C=C\CN)c1ccc(Cl)cc1**

conformer	shape	ΔE (kJ/mol)
1	C1-C2-C3-O4 -135°; C2-C3-O4-C5 62°; C3-O4-C5-C6 -142°; C5-C6-C7-N8 121°; C6-C7-N8-H24 176°	0.00
2	C1-C2-C3-O4 132°; C2-C3-O4-C5 -66°; C3-O4-C5-C6 148°; C5-C6-C7-N8 102°; C6-C7-N8-H24 -57°	6.89
3	C1-C2-C3-O4 -130°; C2-C3-O4-C5 66°; C3-O4-C5-C6 -136°; C5-C6-C7-N8 141°; C6-C7-N8-H24 70°	9.08

**C=C(CO/C=C/CN)c1cccs1**

conformer	shape	ΔE (kJ/mol)
1	C1-C2-C3-O4 -116°; C2-C3-O4-C5 -177°; C3-O4-C5-C6 0°; C5-C6-C7-N8 119°; C6-C7-N8-H22 178°	0.00
2	C1-C2-C3-O4 -2°; C2-C3-O4-C5 -180°; C3-O4-C5-C6 1°; C5-C6-C7-N8 120°; C6-C7-N8-H22 -64°	3.30
3	C1-C2-C3-O4 120°; C2-C3-O4-C5 176°; C3-O4-C5-C6 2°; C5-C6-C7-N8 118°; C6-C7-N8-H22 178°	4.67
4	C1-C2-C3-O4 9°; C2-C3-O4-C5 82°; C3-O4-C5-C6 -6°; C5-C6-C7-N8 121°; C6-C7-N8-H22 -64°	5.28
5	C1-C2-C3-O4 119°; C2-C3-O4-C5 175°; C3-O4-C5-C6 2°; C5-C6-C7-N8 -115°; C6-C7-N8-H22 51°	5.66